Tautomers (calculated, isolated molecules, 298.15 K, ±0.3 to 0.7 kcal/mol)

{"tautomer_a": "CC(C)(C)c1nc2cc(C3CC3)ccc2[nH]1", "tautomer_b": "CC(C)(C)c1nc2ccc(C3CC3)cc2[nH]1", "delta_h_a_to_b_kcal_per_mol": -0.2, "delta_g_a_to_b_kcal_per_mol": -0.2}
{"tautomer_a": "C=Cc1coc(OC(=C)O)n1", "tautomer_b": "C=Cc1coc(OC(C)=O)n1", "delta_h_a_to_b_kcal_per_mol": -20.9, "delta_g_a_to_b_kcal_per_mol": -21.8}
{"tautomer_a": "CC(C)(C)C=C(O)NCC(=O)O", "tautomer_b": "CC(C)(C)CC(=O)NCC(=O)O", "delta_h_a_to_b_kcal_per_mol": -27.4, "delta_g_a_to_b_kcal_per_mol": -27.3}
{"tautomer_a": "CC(C)(C)CC(O)=NC=C(O)O", "tautomer_b": "CC(C)(C)CC(=O)NCC(=O)O", "delta_h_a_to_b_kcal_per_mol": -32.8, "delta_g_a_to_b_kcal_per_mol": -33.1}
{"tautomer_a": "CC(C)(C)CC(=O)NC=C(O)O", "tautomer_b": "CC(C)(C)CC(=O)NCC(=O)O", "delta_h_a_to_b_kcal_per_mol": -19.4, "delta_g_a_to_b_kcal_per_mol": -20.4}
{"tautomer_a": "CC(C)(C)C=C(O)NC=C(O)O", "tautomer_b": "CC(C)(C)CC(=O)NCC(=O)O", "delta_h_a_to_b_kcal_per_mol": -51.1, "delta_g_a_to_b_kcal_per_mol": -51.6}
{"tautomer_a": "COc1nc(N=C(C)O)c[nH]1", "tautomer_b": "COc1nc(NC(C)=O)c[nH]1", "delta_h_a_to_b_kcal_per_mol": -6.2, "delta_g_a_to_b_kcal_per_mol": -7.2}
{"tautomer_a": "COc1ncc(NC(C)=O)[nH]1", "tautomer_b": "COc1nc(NC(C)=O)c[nH]1", "delta_h_a_to_b_kcal_per_mol": -2.8, "delta_g_a_to_b_kcal_per_mol": -2.8}
{"tautomer_a": "C=C(O)Nc1c[nH]c(OC)n1", "tautomer_b": "COc1nc(NC(C)=O)c[nH]1", "delta_h_a_to_b_kcal_per_mol": -25.5, "delta_g_a_to_b_kcal_per_mol": -26.3}
{"tautomer_a": "C=C(O)Nc1cnc(OC)[nH]1", "tautomer_b": "COc1nc(NC(C)=O)c[nH]1", "delta_h_a_to_b_kcal_per_mol": -28.4, "delta_g_a_to_b_kcal_per_mol": -28.5}
{"tautomer_a": "CC(C)c1cccc(C(O)C=S)c1", "tautomer_b": "CC(C)c1cccc(C(=O)CS)c1", "delta_h_a_to_b_kcal_per_mol": -14.4, "delta_g_a_to_b_kcal_per_mol": -14.9}
{"tautomer_a": "CC(C)c1cccc(C(O)=CS)c1", "tautomer_b": "CC(C)c1cccc(C(=O)CS)c1", "delta_h_a_to_b_kcal_per_mol": -5.9, "delta_g_a_to_b_kcal_per_mol": -6.2}
{"tautomer_a": "COC(=O)CN=C(O)c1cccc(C)c1", "tautomer_b": "COC(=O)CNC(=O)c1cccc(C)c1", "delta_h_a_to_b_kcal_per_mol": -12.9, "delta_g_a_to_b_kcal_per_mol": -14.0}
{"tautomer_a": "COC(O)=CNC(=O)c1cccc(C)c1", "tautomer_b": "COC(=O)CNC(=O)c1cccc(C)c1", "delta_h_a_to_b_kcal_per_mol": -22.3, "delta_g_a_to_b_kcal_per_mol": -23.2}
{"tautomer_a": "COC(O)=CN=C(O)c1cccc(C)c1", "tautomer_b": "COC(=O)CNC(=O)c1cccc(C)c1", "delta_h_a_to_b_kcal_per_mol": -33.1, "delta_g_a_to_b_kcal_per_mol": -33.9}
{"tautomer_a": "CC=C1NC=C(S(N)(=O)=O)O1", "tautomer_b": "CCc1ncc(S(N)(=O)=O)o1", "delta_h_a_to_b_kcal_per_mol": -23.8, "delta_g_a_to_b_kcal_per_mol": -23.2}
{"tautomer_a": "CC=C1N=CNN1", "tautomer_b": "CCc1ncn[nH]1", "delta_h_a_to_b_kcal_per_mol": -34.1, "delta_g_a_to_b_kcal_per_mol": -34.0}
{"tautomer_a": "CCc1nnc[nH]1", "tautomer_b": "CCc1ncn[nH]1", "delta_h_a_to_b_kcal_per_mol": -6.0, "delta_g_a_to_b_kcal_per_mol": -5.9}
{"tautomer_a": "CCc1nc[nH]n1", "tautomer_b": "CCc1ncn[nH]1", "delta_h_a_to_b_kcal_per_mol": -0.1, "delta_g_a_to_b_kcal_per_mol": -0.2}